Calculated geometry (gas phase, Å, at the energy minimum)

29
C10H11ClF3NO3
H 4.2034 1.6762 -2.7662
C 1.3481 1.0837 -1.4729
C -1.6596 2.3123 1.2625
C -0.9369 -1.4784 -0.1782
H 3.8533 0.4462 -1.5256
H -2.0027 -1.2840 -0.2310
C 1.1355 -0.2338 -1.2376
C -1.8897 1.6078 -0.0748
C -0.6551 0.9829 -0.6080
O 2.3490 1.7920 -1.9914
C -0.6440 -1.8940 1.2395
F 0.8830 -2.4477 2.9524
H -2.2706 2.3196 -0.8089
C 0.7528 -1.7885 1.8105
H 1.7930 -1.0564 -1.4456
O 0.2967 1.8417 -1.1016
Cl -0.6682 -2.9057 -1.2427
F 1.0806 -0.5124 2.0414
N -1.5158 -2.3263 2.0659
H -2.6467 0.8307 0.0384
C -0.1867 -0.2892 -0.6658
C 3.4567 0.9914 -2.3823
H -3.3067 -2.7393 2.2348
H -0.9031 3.0878 1.1586
H 3.1610 0.2863 -3.1598
H -1.3165 1.6047 2.0163
O -2.7796 -2.4021 1.5062
H -2.5791 2.7757 1.6165
F 1.6480 -2.2814 0.9493
SMILES: CCc1oc(OC)cc1[C@@H](Cl)/C(=N\O)C(F)(F)F

22
C7H11NO3
C -3.6988 -0.3650 -0.2782
H 0.0423 0.1233 -3.0538
H 2.2767 -0.7011 -1.5784
H -3.5664 -1.3676 -0.6772
O -2.7231 -0.1051 0.7359
O -0.5518 0.0152 1.2497
H 2.7357 -0.1909 0.7138
H -4.6593 -0.2676 0.2132
C 1.8928 0.0597 1.3574
H 2.9319 1.6264 2.4316
N -1.0409 -0.5419 -0.8554
C 1.2296 -0.8073 -1.8526
C 2.0160 1.4975 1.8578
C -1.4786 -0.2245 0.3139
H 2.0322 2.1938 1.0210
H -3.6020 0.3586 -1.0839
O 0.9940 0.0919 -2.9251
C 0.6532 -0.1698 0.5800
H 1.9226 -0.6313 2.2023
H 1.0649 -1.8380 -2.1798
C 0.3549 -0.5113 -0.6890
H 1.1739 1.7549 2.4971
SMILES: CCc1oc(OC)nc1CO

29
C9H11BN4O3S
H -1.7061 3.6335 3.7717
O -2.3470 -0.7172 2.5760
H 0.2548 2.1099 3.8899
C -1.3245 3.1668 2.8652
C 1.0118 -0.7862 -1.9597
C 1.0555 -3.1205 -4.6754
C 0.5754 0.0893 0.1641
C 0.9452 -1.9422 -2.8651
N 1.5817 0.3246 -2.4965
H -2.1681 2.9466 2.2129
H 1.6663 0.3186 -3.5006
H -0.6778 3.8821 2.3595
H -2.9812 -1.4361 2.6210
H -0.9380 -1.9855 0.0496
H -1.2234 1.1699 3.6850
C 0.0003 1.2358 1.9921
N 0.5484 -0.9487 -0.7696
H 2.3056 1.4864 -0.1900
H 1.2415 -3.2943 -5.7237
O 1.0736 1.8588 1.4287
O -1.6239 -1.9905 0.7344
N 1.2457 -1.8812 -4.1405
C -0.5622 1.8855 3.2023
H 1.3714 1.2049 -2.0540
C -0.3558 0.1360 1.2712
N 0.6432 -4.1024 -3.9068
C 1.4136 1.1584 0.3111
S 0.4584 -3.5039 -2.3846
B -1.4844 -0.8984 1.5319
SMILES: CCc1occ(/N=C(\N)c2ncns2)c1B(O)O